Conformers (computed, gas phase, atoms numbered as in the SMILES, hydrogens last, ±0.1 kcal/mol):

O=C(/C=C(\O)F)CC1CC1:

conformer: shape, relative energy (kcal/mol)
1: O1-C2-C3-C4 0°; C3-C4-O5-H12 0°; O1-C2-C7-C8 105°; C2-C7-C8-C9 -146°; hydrogen bond O5-H···O1 1.54 Å, 0.00
2: O1-C2-C3-C4 0°; C3-C4-O5-H12 0°; O1-C2-C7-C8 63°; C2-C7-C8-C9 154°; hydrogen bond O5-H···O1 1.50 Å, 0.05
3: O1-C2-C3-C4 0°; C3-C4-O5-H12 0°; O1-C2-C7-C8 11°; C2-C7-C8-C9 158°; hydrogen bond O5-H···O1 1.55 Å, 0.10
4: O1-C2-C3-C4 0°; C3-C4-O5-H12 0°; O1-C2-C7-C8 93°; C2-C7-C8-C9 158°; hydrogen bond O5-H···O1 1.53 Å, 0.11
5: O1-C2-C3-C4 0°; C3-C4-O5-H12 0°; O1-C2-C7-C8 81°; C2-C7-C8-C9 29°; hydrogen bond O5-H···O1 1.52 Å, 0.90

O=C(/C=C(/O)F)CCCl:

1: O1-C2-C3-C4 -180°; C3-C4-O5-H11 -179°; O1-C2-C7-C8 0°; C2-C7-C8-Cl9 180°, 0.00
2: O1-C2-C3-C4 0°; C3-C4-O5-H11 -180°; O1-C2-C7-C8 -1°; C2-C7-C8-Cl9 -180°, 0.66
3: O1-C2-C3-C4 -174°; C3-C4-O5-H11 1°; O1-C2-C7-C8 -15°; C2-C7-C8-Cl9 -74°, 0.84
4: O1-C2-C3-C4 0°; C3-C4-O5-H11 0°; O1-C2-C7-C8 0°; C2-C7-C8-Cl9 -179°, 1.60

O=C(/C=C(/O)F)CCF:

1: O1-C2-C3-C4 -180°; C3-C4-O5-H11 179°; O1-C2-C7-C8 0°; C2-C7-C8-F9 180°, 0.00
2: O1-C2-C3-C4 -180°; C3-C4-O5-H11 0°; O1-C2-C7-C8 0°; C2-C7-C8-F9 -180°, 0.05
3: O1-C2-C3-C4 0°; C3-C4-O5-H11 180°; O1-C2-C7-C8 0°; C2-C7-C8-F9 180°, 0.70
4: O1-C2-C3-C4 -174°; C3-C4-O5-H11 1°; O1-C2-C7-C8 -14°; C2-C7-C8-F9 -74°, 0.71
5: O1-C2-C3-C4 -176°; C3-C4-O5-H11 -177°; O1-C2-C7-C8 81°; C2-C7-C8-F9 66°, 1.21

O=C(/C=C(\O)F)CCF:

1: O1-C2-C3-C4 0°; C3-C4-O5-H11 0°; O1-C2-C7-C8 50°; C2-C7-C8-F9 66°; hydrogen bond O5-H···O1 1.53 Å, 0.00
2: O1-C2-C3-C4 0°; C3-C4-O5-H11 0°; O1-C2-C7-C8 0°; C2-C7-C8-F9 180°; hydrogen bond O5-H···O1 1.57 Å, 0.17
3: O1-C2-C3-C4 -1°; C3-C4-O5-H11 0°; O1-C2-C7-C8 122°; C2-C7-C8-F9 -60°; hydrogen bond O5-H···O1 1.55 Å, 1.27

O=C(/C=C(/O)F)CCO:

1: O1-C2-C3-C4 -179°; C3-C4-O5-H11 0°; O1-C2-C7-C8 -3°; C2-C7-C8-O9 64°; C7-C8-O9-H16 -67°; hydrogen bond O9-H···O1 2.15 Å, 0.00
2: O1-C2-C3-C4 -1°; C3-C4-O5-H11 -180°; O1-C2-C7-C8 -5°; C2-C7-C8-O9 63°; C7-C8-O9-H16 -65°; hydrogen bond O9-H···O1 2.12 Å, 0.54
3: O1-C2-C3-C4 -171°; C3-C4-O5-H11 -178°; O1-C2-C7-C8 64°; C2-C7-C8-O9 -67°; C7-C8-O9-H16 41°; hydrogen bond O9-H···O1 2.03 Å, 2.57
4: O1-C2-C3-C4 -180°; C3-C4-O5-H11 -179°; O1-C2-C7-C8 -1°; C2-C7-C8-O9 -180°; C7-C8-O9-H16 180°, 2.79
5: O1-C2-C3-C4 180°; C3-C4-O5-H11 -1°; O1-C2-C7-C8 1°; C2-C7-C8-O9 176°; C7-C8-O9-H16 70°, 3.43

O=C(/C=C(\O)F)CCO:

1: O1-C2-C3-C4 0°; C3-C4-O5-H11 0°; O1-C2-C7-C8 10°; C2-C7-C8-O9 -66°; C7-C8-O9-H16 65°; hydrogen bond O5-H···O1 1.57 Å; hydrogen bond O9-H···O1 2.14 Å, 0.00
2: O1-C2-C3-C4 0°; C3-C4-O5-H11 -1°; O1-C2-C7-C8 52°; C2-C7-C8-O9 67°; C7-C8-O9-H16 -168°; hydrogen bond O5-H···O1 1.51 Å, 2.05
3: O1-C2-C3-C4 0°; C3-C4-O5-H11 0°; O1-C2-C7-C8 -1°; C2-C7-C8-O9 -180°; C7-C8-O9-H16 -180°; hydrogen bond O5-H···O1 1.56 Å, 2.31
4: O1-C2-C3-C4 1°; C3-C4-O5-H11 0°; O1-C2-C7-C8 71°; C2-C7-C8-O9 67°; C7-C8-O9-H16 -75°; hydrogen bond O5-H···O1 1.50 Å, 2.35
5: O1-C2-C3-C4 -1°; C3-C4-O5-H11 0°; O1-C2-C7-C8 -16°; C2-C7-C8-O9 -177°; C7-C8-O9-H16 -75°; hydrogen bond O5-H···O1 1.55 Å, 3.14